**Calculated effects of one substituent (isolated molecules, 298.15 K, ±2 kJ/mol)**

**Bond dissociation enthalpy**

substituent: molecule, product, bond dissociation enthalpy (kJ/mol)
- carbamoyl: CS(=O)(=O)CC(O)CC(N)=O, CS(=O)(=O)CC([O])CC(N)=O + [H], 456
- nitrooxy: CS(=O)(=O)CC(O)CO[N+](=O)[O-], CS(=O)(=O)CC([O])CO[N+](=O)[O-] + [H], 461
- methylsulfonyl: CS(=O)(=O)CC(O)CS(C)(=O)=O, CS(=O)(=O)CC([O])CS(C)(=O)=O + [H], 463
- methoxy: COCC(O)CS(C)(=O)=O, COCC([O])CS(C)(=O)=O + [H], 455
- fluoro: CS(=O)(=O)CC(O)CF, CS(=O)(=O)CC([O])CF + [H], 462
- methoxycarbonyl: COC(=O)CC(O)CS(C)(=O)=O, COC(=O)CC([O])CS(C)(=O)=O + [H], 460
- acetamido: CC(=O)NCC(O)CS(C)(=O)=O, CC(=O)NCC([O])CS(C)(=O)=O + [H], 463
- hydroxymethyl: CS(=O)(=O)CC(O)CCO, CS(=O)(=O)CC([O])CCO + [H], 453
- ethynyl: C#CCC(O)CS(C)(=O)=O, C#CCC([O])CS(C)(=O)=O + [H], 460
- methylthio: CSCC(O)CS(C)(=O)=O, CSCC([O])CS(C)(=O)=O + [H], 454
- hydroperoxy: CS(=O)(=O)CC(O)COO, CS(=O)(=O)CC([O])COO + [H], 459
- acetyl: CC(=O)CC(O)CS(C)(=O)=O, CC(=O)CC([O])CS(C)(=O)=O + [H], 453
- aminomethyl: CS(=O)(=O)CC(O)CCN, CS(=O)(=O)CC([O])CCN + [H], 462
- isopropyl: CC(C)CC(O)CS(C)(=O)=O, CC(C)CC([O])CS(C)(=O)=O + [H], 453
- nitro: CS(=O)(=O)CC(O)C[N+](=O)[O-], CS(=O)(=O)CC([O])C[N+](=O)[O-] + [H], 461
- benzyl: CS(=O)(=O)CC(O)CCc1ccccc1, CS(=O)(=O)CC([O])CCc1ccccc1 + [H], 452
- methyl: CCC(O)CS(C)(=O)=O, CCC([O])CS(C)(=O)=O + [H], 453
- dimethylamino: CN(C)CC(O)CS(C)(=O)=O, CN(C)CC([O])CS(C)(=O)=O + [H], 440
- ethyl: CCCC(O)CS(C)(=O)=O, CCCC([O])CS(C)(=O)=O + [H], 452
- formyl: CS(=O)(=O)CC(O)CC=O, CS(=O)(=O)CC([O])CC=O + [H], 459

**Hydrolysis of the C(=O)-O bond with O**

substituent: molecule, product, reaction enthalpy (kJ/mol)
- amino: NCOC(=O)CN[N+](=O)[O-], NCO + O=C(O)CN[N+](=O)[O-], 20
- phenyl: O=C(CN[N+](=O)[O-])OCc1ccccc1, O=C(O)CN[N+](=O)[O-] + OCc1ccccc1, 22
- H: COC(=O)CN[N+](=O)[O-], CO + O=C(O)CN[N+](=O)[O-], 23
- carboxy: O=C(O)COC(=O)CN[N+](=O)[O-], O=C(O)CN[N+](=O)[O-] + O=C(O)CO, 9
- trifluoromethyl: O=C(CN[N+](=O)[O-])OCC(F)(F)F, O=C(O)CN[N+](=O)[O-] + OCC(F)(F)F, 6
- fluoro: O=C(CN[N+](=O)[O-])OCF, O=C(O)CN[N+](=O)[O-] + OCF, -1
- methylthio: CSCOC(=O)CN[N+](=O)[O-], CSCO + O=C(O)CN[N+](=O)[O-], 10